## Conformers (computed, gas phase, atoms numbered as in the SMILES, hydrogens last, from a machine-learned potential, ±0.004 eV)

### COCN1C[C@]2(C)C(F)(F)OCN[C@@]2(B(O)O)C[C@H]1C(F)(F)F

conformer: shape, energy above the lowest (eV)
1: C1-O2-C3-N4 -70°; O2-C3-N4-C5 -65°; N13-C14-B15-O16 22°; C14-B15-O16-H37 -3°; C14-B15-O17-H38 -175°; C3 on N4 equatorial; C7 on C6 axial; C8 on C6 equatorial; N13 on C14 equatorial; B15 on C14 axial; C20 on C19 equatorial; C5 on C6 equatorial; C7 on C6 axial; F9 on C8 axial; F10 on C8 equatorial; B15 on C14 axial; C18 on C14 equatorial; hydrogen bond O16-H···N13 2.12 Å, 0.000
2: C1-O2-C3-N4 174°; O2-C3-N4-C5 71°; N13-C14-B15-O16 18°; C14-B15-O16-H37 174°; C14-B15-O17-H38 -176°; C3 on N4 equatorial; C7 on C6 axial; C8 on C6 equatorial; N13 on C14 equatorial; B15 on C14 axial; C20 on C19 equatorial; C5 on C6 equatorial; C7 on C6 axial; F9 on C8 equatorial; F10 on C8 axial; B15 on C14 axial; C18 on C14 equatorial, 0.329
3: C1-O2-C3-N4 178°; O2-C3-N4-C5 -64°; N13-C14-B15-O16 24°; C14-B15-O16-H37 -5°; C14-B15-O17-H38 -178°; hydrogen bond O16-H···N13 2.10 Å, 0.382
4: C1-O2-C3-N4 -68°; O2-C3-N4-C5 -63°; N13-C14-B15-O16 -171°; C14-B15-O16-H37 -177°; C14-B15-O17-H38 174°; C3 on N4 equatorial; C7 on C6 axial; C8 on C6 equatorial; N13 on C14 equatorial; B15 on C14 axial; C20 on C19 equatorial; C5 on C6 equatorial; C7 on C6 axial; F9 on C8 equatorial; F10 on C8 axial; B15 on C14 axial; C18 on C14 equatorial, 0.398
5: C1-O2-C3-N4 -171°; O2-C3-N4-C5 -125°; N13-C14-B15-O16 16°; C14-B15-O16-H37 174°; C14-B15-O17-H38 -176°; C3 on N4 equatorial; C7 on C6 axial; C8 on C6 equatorial; N13 on C14 equatorial; B15 on C14 axial; C20 on C19 equatorial; C5 on C6 equatorial; C7 on C6 axial; F9 on C8 equatorial; F10 on C8 axial; B15 on C14 axial; C18 on C14 equatorial, 0.491

### COCN1C[C@]2(C)C(F)(F)OCN[C@@]2(B(O)O)C[C@@H]1C(F)(F)F

1: C1-O2-C3-N4 -175°; O2-C3-N4-C5 -70°; N13-C14-B15-O16 0°; C14-B15-O16-H37 176°; C14-B15-O17-H38 1°; hydrogen bond O17-H···N4 1.78 Å, 0.000
2: C1-O2-C3-N4 -179°; O2-C3-N4-C5 -78°; N13-C14-B15-O16 -139°; C14-B15-O16-H37 -172°; C14-B15-O17-H38 175°, 0.391
3: C1-O2-C3-N4 -67°; O2-C3-N4-C5 136°; N13-C14-B15-O16 59°; C14-B15-O16-H37 178°; C14-B15-O17-H38 -175°, 0.415
4: C1-O2-C3-N4 64°; O2-C3-N4-C5 65°; N13-C14-B15-O16 56°; C14-B15-O16-H37 177°; C14-B15-O17-H38 -175°, 0.443
5: C1-O2-C3-N4 68°; O2-C3-N4-C5 -155°; N13-C14-B15-O16 63°; C14-B15-O16-H37 178°; C14-B15-O17-H38 -177°; C3 on N4 equatorial; C7 on C6 axial; C8 on C6 equatorial; N13 on C14 equatorial; B15 on C14 axial; C20 on C19 axial; C5 on C6 equatorial; C7 on C6 axial; F9 on C8 axial; F10 on C8 equatorial; B15 on C14 axial; C18 on C14 equatorial, 0.462

### CN(C)c1c(NCc2ccccc2)[nH]c2ccccc12

1: C1-N2-C4-C5 -114°; C4-C5-N6-C7 -138°; C5-N6-C7-C8 -78°; N6-C7-C8-C9 -39°, 0.000
2: C1-N2-C4-C5 -115°; C4-C5-N6-C7 -132°; C5-N6-C7-C8 -78°; N6-C7-C8-C9 -38°, 0.000
3: C1-N2-C4-C5 -115°; C4-C5-N6-C7 -131°; C5-N6-C7-C8 178°; N6-C7-C8-C9 43°, 0.088

### CSc1nc(OC(C)C)c2nc(C(C)=O)nnc2n1

1: C1-S2-C3-N4 -180°; N4-C5-O6-C7 0°; C5-O6-C7-C8 -82°; N11-C12-C13-C14 179°, 0.000
2: C1-S2-C3-N4 -180°; N4-C5-O6-C7 1°; C5-O6-C7-C8 -157°; N11-C12-C13-C14 0°, 0.031
3: C1-S2-C3-N4 -180°; N4-C5-O6-C7 0°; C5-O6-C7-C8 64°; N11-C12-C13-C14 -180°, 0.126